Vibrations, computed (isolated molecules, harmonic):

Nc1ccc(CC(=O)CCO)cc1, C10H13NO2:

Harmonic vibrations (cm^-1): 29, 33, 38, 83, 152, 165, 230, 278, 283, 304, 374, 398, 416, 428, 470, 506, 547, 583, 612, 625, 653, 727, 780, 782, 831, 840, 853, 904, 934, 953, 969, 976, 1034, 1054, 1091, 1102, 1115, 1145, 1200, 1214, 1220, 1226, 1261, 1306, 1309, 1342, 1360, 1398, 1400, 1434, 1449, 1472, 1478, 1513, 1558, 1633, 1657, 1675, 1753, 3023, 3032, 3055, 3078, 3108, 3117, 3166, 3170, 3183, 3186, 3570, 3673, 3797
Zero-point energy: 570.1 kJ/mol
Entropy at 298.15 K (vibrations below 60 cm^-1 counted as 60): 467.9 J/(mol K)
Rotational constants (GHz): 1.775, 0.361, 0.354

COC[C@@](O)(C#N)c1ccc(OC)cc1, C11H13NO3:

Harmonic vibrations (cm^-1): 24, 51, 65, 99, 107, 117, 153, 186, 212, 232, 251, 260, 278, 341, 361, 418, 426, 438, 447, 481, 508, 545, 599, 623, 646, 734, 757, 812, 827, 850, 914, 956, 976, 987, 1024, 1036, 1081, 1128, 1137, 1158, 1175, 1183, 1193, 1201, 1214, 1232, 1237, 1280, 1293, 1340, 1347, 1385, 1422, 1453, 1480, 1481, 1502, 1505, 1507, 1518, 1520, 1556, 1631, 1665, 2286, 3002, 3010, 3024, 3055, 3072, 3093, 3154, 3161, 3185, 3201, 3216, 3224, 3770
Zero-point energy: 592.3 kJ/mol
Entropy at 298.15 K (vibrations below 60 cm^-1 counted as 60): 512.7 J/(mol K)
Rotational constants (GHz): 1.303, 0.290, 0.272

O=C(O)c1cc(NO)c2cnccc2c1, C10H8N2O3:

Harmonic vibrations (cm^-1): 50, 86, 95, 146, 156, 193, 206, 275, 325, 330, 342, 415, 433, 491, 502, 532, 559, 593, 612, 650, 668, 682, 770, 778, 799, 831, 837, 897, 913, 922, 942, 967, 992, 1034, 1064, 1104, 1138, 1175, 1194, 1236, 1268, 1303, 1350, 1386, 1388, 1410, 1446, 1452, 1473, 1505, 1539, 1627, 1629, 1680, 1800, 3164, 3184, 3201, 3216, 3246, 3520, 3779, 3822
Zero-point energy: 450.5 kJ/mol
Entropy at 298.15 K (vibrations below 60 cm^-1 counted as 60): 457.1 J/(mol K)
Rotational constants (GHz): 0.858, 0.481, 0.309

C=CCBF, C3H6BF:

Harmonic vibrations (cm^-1): 43, 106, 225, 382, 444, 591, 634, 928, 929, 967, 988, 1021, 1096, 1127, 1207, 1217, 1328, 1388, 1427, 1465, 1693, 2624, 2979, 3080, 3144, 3152, 3240
Zero-point energy: 223.8 kJ/mol
Entropy at 298.15 K (vibrations below 60 cm^-1 counted as 60): 325.4 J/(mol K)
Rotational constants (GHz): 18.087, 2.171, 2.131

O=C1N[C@@H](Cl)[C@H]1B(O)O, C3H5BClNO3:

Harmonic vibrations (cm^-1): 54, 87, 114, 144, 296, 331, 386, 418, 486, 539, 554, 618, 673, 676, 696, 799, 882, 942, 1003, 1024, 1051, 1100, 1156, 1180, 1216, 1287, 1314, 1371, 1391, 1464, 1847, 3076, 3153, 3609, 3770, 3852
Zero-point energy: 254.5 kJ/mol
Entropy at 298.15 K (vibrations below 60 cm^-1 counted as 60): 390.9 J/(mol K)
Rotational constants (GHz): 1.558, 1.432, 0.861

C=C[C@@H](N/C=C\CC#N)SC, C8H12N2S:

Harmonic vibrations (cm^-1): 23, 38, 67, 86, 104, 111, 152, 158, 211, 237, 277, 347, 353, 424, 444, 538, 567, 605, 626, 706, 730, 742, 789, 891, 935, 941, 970, 972, 983, 991, 1007, 1021, 1052, 1166, 1186, 1248, 1262, 1310, 1327, 1336, 1349, 1355, 1416, 1455, 1467, 1470, 1494, 1498, 1686, 1714, 2289, 2998, 3034, 3050, 3111, 3144, 3151, 3157, 3180, 3189, 3222, 3248, 3550
Zero-point energy: 491.4 kJ/mol
Entropy at 298.15 K (vibrations below 60 cm^-1 counted as 60): 480.9 J/(mol K)
Rotational constants (GHz): 1.483, 0.580, 0.472